Tautomers, computed (isolated molecules, 298.15 K, ±1.5 to 4 kJ/mol)

tautomer A: tautomer B, ΔH (A to B) (kJ/mol), ΔG (A to B) (kJ/mol), B at equilibrium (%)
O=C(O)c1ncc2c(O)onc2n1: O=C(O)c1ncc2c(=O)o[nH]c2n1, -57, -57, >99
O=C(O)c1ncc2c(O)onc2n1: O=C(O)c1ncc2c(=O)onc-2[nH]1, -56, -55, >99
O=C(O)c1ncc2c(O)onc2n1: O=C(O)c1nc2noc(=O)c-2c[nH]1, -61, -60, >99
O=C(O)c1ncc2c(O)onc2n1: O=C(O)C1=NC2=NOC(=O)C2C=N1, 48, 47, <1
O=C(O)c1ncn[nH]1: O=C(O)C1N=CN=N1, 141, 139, <1
O=C(O)c1ncn[nH]1: O=C(O)c1nnc[nH]1, 19, 19, <1
O=C(O)c1ncn[nH]1: OC(O)=C1N=CN=N1, 116, 116, <1
O=C(O)c1ncn[nH]1: O=C(O)c1nc[nH]n1, 13, 13, <1
O=C(O)c1nn[nH]n1: O=C(O)c1nnn[nH]1, -5, -5, 90
O=C(O)c1nn[nH]n1: OC(O)=C1N=NN=N1, 99, 101, <1
O=C(O)c1nnc(O)s1: O=C1N=NC(C(=O)O)S1, 56, 53, <1
O=C(O)c1nnc(O)s1: O=C1N=NC(=C(O)O)S1, 78, 78, <1
O=C(O)c1nnc(O)s1: O=C(O)c1n[nH]c(=O)s1, -42, -43, >99
O=C(O)c1nnc[nH]1: O=C(O)c1ncn[nH]1, -19, -19, >99
O=C(O)c1nnc[nH]1: O=C(O)c1nc[nH]n1, -6, -6, 92
O=C(O)c1nnc[nH]1: O=C(O)C1N=CN=N1, 122, 120, <1
O=C(O)c1nnc[nH]1: OC(O)=C1N=CN=N1, 97, 98, <1
O=C(O)c1oc(NCc2ccccc2)c2ccccc12: O=C(O)C1=C2C=CC=CC2C(=NCc2ccccc2)O1, 96, 94, <1
O=C(O)c1oc(NCc2ccccc2)c2ccccc12: OC(O)=C1OC(=NCc2ccccc2)c2ccccc21, 44, 43, <1
O=C(O)c1oc(NCc2ccccc2)c2ccccc12: O=C(O)C1OC(=NCc2ccccc2)c2ccccc21, -32, -33, >99